## Enthalpies of isomers (computed, gas phase, 298.15 K)

### C6H7NS (±1.5 kJ/mol)

| isomer | ΔH relative to the lowest isomer listed (kJ/mol) |
| --- | --- |
| N#CC(=S)CC1CC1 | 149 |
| C=CS[C@H](C#N)C=C | 136 |
| C=CCCC(=S)C#N | 124 |
| C=C(/C=C/C#N)SC | 99 |
| C=C(C#N)/C=C/SC | 95 |
| C=C(/C=C/S)CC#N | 91 |
| N=CCc1cccs1 | 33 |
| CC(=N)c1cccs1 | 0 |

### C5H9NO (±0.7 kJ/mol)

| isomer | ΔH relative to the lowest isomer listed (kJ/mol) |
| --- | --- |
| C=CCC/C=N\O | 1 |
| C=CCC/C=N/O | 0 |

### C13H13NO (±3 kJ/mol)

| isomer | ΔH relative to the lowest isomer listed (kJ/mol) |
| --- | --- |
| C=CO[C@H](C#CC)/C=C/c1ccncc1 | 149 |
| C=CC/C=C/OCc1ccc(C#N)cc1 | 0 |

### C9H16O2 (±0.9 kJ/mol)

| isomer | ΔH relative to the lowest isomer listed (kJ/mol) |
| --- | --- |
| CC(C)(C)C/C=C\C(=O)CO | 7 |
| CC(C)(C)C/C=C/C(=O)CO | 0 |